Computed electron affinities of radicals (gas phase, 298.15 K, ±0.03 eV):

radical: anion; electron affinity (eV)
- CS(=O)[C]1CCC(c2ccc(F)cc2)CC1: CS(=O)[C-]1CCC(c2ccc(F)cc2)CC1; 1.581
- CS(=O)[C]1CCC(OC(F)(F)F)CC1: CS(=O)[C-]1CCC(OC(F)(F)F)CC1; 1.774
- [CH2]S(=O)C1CCC(c2ccc(F)cc2)CC1: [CH2-]S(=O)C1CCC(c2ccc(F)cc2)CC1; 1.858
- [CH2]S(=O)C1CCC(OC(F)(F)F)CC1: [CH2-]S(=O)C1CCC(OC(F)(F)F)CC1; 2.014